## Geometry, calculated (gas phase, Å, at the energy minimum)

### C=C/C=C(/C(=O)B(O)O)P(C)C, C7H12BO3P

24
C=C/C=C(/C(=O)B(O)O)P(C)C
C 0.8964 0.5900 0.8447
H -3.5354 1.9781 -0.7173
H 0.0543 -2.8354 1.1888
B 0.6848 1.8833 1.8066
H -2.2899 -0.6785 -1.6342
H 1.5196 -0.5085 -2.5905
O -0.4835 2.5582 1.9559
O 2.0352 0.1219 0.9328
H 2.4973 1.6423 2.2663
H 2.5290 -0.9334 -1.1878
O 1.7839 2.2532 2.4971
C -0.1088 -0.0252 -0.0482
H -0.3918 3.2745 2.5896
C 0.8376 -2.6704 0.4498
C -2.3664 0.2613 -1.1051
C -1.2678 0.6566 -0.2466
H -1.4063 1.5986 0.2713
C 1.7241 -1.2680 -1.8367
P 0.1783 -1.6274 -0.9101
C -3.4516 1.0363 -1.2433
H 1.1008 -3.6385 0.0234
H 2.0232 -2.1798 -2.3542
H -4.2730 0.7454 -1.8812
H 1.7101 -2.2347 0.9290

Rotational constants (GHz): 0.830, 0.663, 0.409

### C=C/C=C(/C(=O)B(O)O)c1ccc(N)cc1, C11H12BNO3

28
C=C/C=C(/C(=O)B(O)O)c1ccc(N)cc1
C -0.0839 -0.2506 0.5108
O 2.6443 0.4192 0.5727
H -0.5931 -0.1542 3.8706
O 4.3007 1.5381 -1.1818
H 4.3791 1.1647 -0.2929
H -2.1042 0.4526 -1.1249
C 2.0426 0.7423 -0.4540
H -2.2319 -3.3169 3.3991
H -1.4274 1.6172 -3.8840
B 3.0089 1.4318 -1.5587
C -1.4810 0.8365 -1.9216
C -1.4453 -2.1184 1.2512
C -2.0363 1.2342 -3.0756
C 0.5924 0.4843 -0.5807
O 2.6067 1.8754 -2.7774
H -1.9964 -3.0201 1.0166
H -1.6781 -2.2080 4.5045
H 3.3440 2.2406 -3.2732
N -2.0661 -2.3420 3.5858
C -1.3774 -1.6739 2.5717
H -3.1032 1.1830 -3.2337
C -0.8062 -1.4138 0.2405
H 0.5263 1.4027 -2.4675
C -0.0090 0.1795 1.8378
H 0.5588 1.0660 2.0803
C -0.6532 -0.5124 2.8508
H -0.8576 -1.7807 -0.7764
C -0.0536 0.9226 -1.6903

Rotational constants (GHz): 0.812, 0.312, 0.238

### C=C/C=C(\C(=O)B(O)O)c1ccc(N)cc1, C11H12BNO3

28
C=C/C=C(\C(=O)B(O)O)c1ccc(N)cc1
H -1.4787 1.5636 0.0538
H 1.7899 1.2614 -0.2552
H 1.7950 1.9509 -2.6114
H 2.2041 -0.6347 1.0817
C 1.4204 -1.1359 3.0211
C 0.1320 -0.0900 -0.4533
C -1.2101 -0.6311 1.6178
H 0.5280 -1.2712 3.6139
C 1.0654 0.8342 -0.9358
C 2.6298 -1.3266 3.5678
H -0.7293 0.9845 -4.9840
C -0.8210 -0.1973 -2.6856
H 0.5882 1.9629 -4.6950
N 0.1481 1.0796 -4.5016
O -3.4941 0.2984 2.1159
C 1.2745 -0.7638 1.6284
H -1.5438 -1.3144 -1.0182
H -3.3853 -0.4985 2.6482
O -1.4682 -1.5186 2.4266
C 1.0641 1.2325 -2.2635
O -2.2807 1.5624 0.5815
H -1.5562 -0.6079 -3.3652
C 0.1188 0.7224 -3.1582
C -0.8119 -0.5916 -1.3570
H 2.7412 -1.6009 4.6060
B -2.3748 0.4809 1.3867
H 3.5320 -1.2161 2.9801
C 0.1227 -0.5351 0.9547

Rotational constants (GHz): 0.716, 0.356, 0.263

### C=C/C=C(/C(=O)B(O)O)c1ccco1, C9H9BO4

23
C=C/C=C(/C(=O)B(O)O)c1ccco1
O 0.7997 2.2333 2.4816
C -0.4047 -1.9212 -2.8086
O 2.6867 0.9313 2.9885
O 2.2151 -0.8235 1.0688
C -0.8064 0.8843 0.3265
H -2.7058 2.6965 0.7214
C 0.2307 -1.0386 -0.9011
C 0.5366 -2.7559 -2.3081
H 1.1521 2.7635 3.2011
H 3.1126 0.1279 2.6588
H -2.3133 0.2923 -1.1446
B 1.5820 1.1493 2.2453
C 0.1967 -0.0182 0.1381
H 1.6987 -2.5563 -0.3915
H 0.8929 -3.6624 -2.7632
C 0.9572 -2.1833 -1.0702
C -2.9372 1.9732 -0.0494
H -3.8885 2.0643 -0.5523
H -0.6625 1.6060 1.1185
O -0.6080 -0.8726 -1.9729
C 1.3299 0.0339 1.0895
C -2.0694 1.0007 -0.3698
H -0.9950 -1.9245 -3.7062

Rotational constants (GHz): 0.921, 0.511, 0.332